**Calculated geometry (gas phase, Å, at the energy minimum)**

44
C16H22FN3O2
H 0.466 2.913 -0.823
H 0.304 2.485 0.874
C 2.000 1.552 -0.107
H -0.657 -3.893 6.008
N -0.518 -1.115 2.473
C -0.973 -2.933 5.627
H 2.293 1.220 0.887
H 0.394 1.900 -4.614
H -0.204 -0.402 -5.662
C -0.863 -0.061 1.649
H 1.725 1.565 -2.591
H -0.013 -1.878 2.058
H 2.708 2.321 -0.432
H -1.916 1.029 -2.871
H -1.418 1.334 -0.452
H -2.030 0.473 4.114
H -0.832 2.396 -2.692
C 0.568 2.095 -0.108
C -0.071 0.521 -1.938
C -0.973 -1.350 3.770
H 1.787 -1.236 -5.111
C -0.391 0.977 -0.507
C 1.446 0.583 -2.181
C -0.405 1.176 -4.401
H 2.031 0.507 -4.995
N -0.299 -0.157 0.404
C -0.614 -2.567 4.351
C -1.736 -2.047 6.382
H -2.702 -0.135 6.412
H 1.567 -1.469 -2.724
H -0.377 -0.522 -2.031
C -1.736 -0.470 4.539
O 2.132 0.406 -0.944
C 1.489 -0.346 -4.558
C -2.109 -0.828 5.832
N 0.047 -0.179 -4.711
C -0.871 1.335 -2.952
H 3.019 -0.534 -3.077
F 0.128 -3.415 3.600
H -1.234 1.428 -5.061
C 1.929 -0.514 -3.110
O -1.606 0.846 1.978
H -2.032 -2.312 7.386
H 0.544 -0.701 0.308

Structure: O=C(Nc1ccccc1F)N[C@H]1CCO[C@H]2CCNCC[C@H]12

44
C16H22FN3O2
F -3.807 -3.114 -1.503
C -2.092 -2.266 -2.861
C -2.055 -2.902 -5.187
C -1.500 -2.196 -4.123
C 0.822 0.489 -0.042
O 0.373 -0.802 -2.442
H 0.996 0.548 5.333
H -0.598 -0.246 3.718
H -4.682 -4.348 -3.592
H 2.582 2.017 5.026
H -2.194 -1.780 -0.890
H 2.746 2.338 -0.830
C 1.109 0.590 1.459
H -0.249 2.352 -0.238
C 1.997 1.853 4.121
C 0.652 1.884 -0.640
O 2.135 2.755 1.090
H 1.435 2.776 3.939
C -0.053 1.219 2.239
C 2.970 1.575 2.983
H 0.058 2.303 2.202
C -0.463 -0.912 -1.566
N 1.130 0.698 4.345
H -3.613 -4.224 -5.856
C -3.796 -3.757 -3.771
C 1.868 2.732 -0.303
H 1.725 3.768 -0.604
H -1.136 -0.244 0.239
C -3.235 -3.054 -2.729
C 2.383 1.444 1.589
H 1.315 -0.412 1.843
H 0.543 1.806 -1.722
C -3.194 -3.680 -5.023
H 1.681 0.018 -0.522
C -0.168 0.757 3.686
H -1.014 1.012 1.762
H -0.613 -1.601 -4.252
N -0.304 -0.390 -0.307
H 3.720 2.367 2.935
H -1.582 -2.838 -6.156
H 3.483 0.642 3.222
N -1.655 -1.594 -1.718
H 3.152 0.985 0.952
H -0.870 1.431 4.196

Structure: O=C(Nc1ccccc1F)N[C@H]1CCO[C@H]2CCNCC[C@@H]12

44
C16H22FN3O2
H -1.159 0.077 4.583
C 0.979 0.964 -4.417
N 1.289 -1.176 3.953
H 2.433 -2.358 -5.792
H 1.139 1.436 3.377
C 1.567 -1.332 -4.147
H 2.643 -0.412 2.597
N -0.171 0.404 -0.212
C 1.561 -0.525 2.679
C -1.232 -0.783 3.912
O 0.089 1.958 -1.858
C -2.313 1.480 0.432
C 0.935 0.858 2.473
H 1.480 1.355 1.667
C 1.447 0.892 -5.726
H -0.331 2.309 0.502
H 1.493 -0.535 4.709
H 1.398 1.776 -6.345
C 1.972 -0.285 -6.243
H -1.016 1.729 2.756
H 2.333 -0.327 -7.259
H -1.094 -1.146 1.817
C -3.042 0.233 0.896
H -2.490 1.659 -0.630
H 0.579 1.880 -4.017
N 0.587 -0.241 -2.279
C 0.155 0.803 -1.486
C -1.385 -0.312 2.477
F 1.615 -2.424 -3.347
H -2.694 2.339 0.986
O -2.767 -0.053 2.257
H -4.120 0.353 0.822
C 1.034 -0.165 -3.599
H -0.375 -0.571 -0.077
H -0.100 -2.152 5.116
H 1.267 -1.213 1.883
C 2.033 -1.419 -5.438
H -2.758 -0.631 0.279
H 0.739 -1.131 -1.837
H -0.145 -2.561 3.416
C -0.813 1.351 0.691
C -0.046 -1.725 4.115
H -2.148 -1.318 4.171
C -0.568 0.939 2.146

Structure: O=C(Nc1ccccc1F)N[C@H]1CCO[C@@H]2CCNCC[C@H]21

44
C16H22FN3O2
C 1.509 0.368 0.311
H -7.523 -0.443 0.798
H 1.046 -1.253 1.643
C 2.565 -1.675 -1.423
C 1.152 -1.107 0.568
H 2.319 0.470 2.277
O -1.315 -0.376 1.579
H -5.808 0.779 2.102
H -6.789 -2.078 -0.954
C -3.739 -1.046 0.145
H 0.979 0.304 -1.759
N -2.415 -1.328 -0.199
H 1.925 -3.067 0.098
N 3.598 2.965 0.427
H 0.603 0.947 0.511
H 2.412 1.981 -2.628
C -4.149 -0.135 1.119
H 1.646 2.771 1.280
H -0.146 -1.752 -0.983
C -1.290 -1.004 0.537
H 3.414 3.956 0.365
C -5.507 0.071 1.343
C 2.238 -2.025 0.020
C -4.731 -1.714 -0.572
N -0.130 -1.478 -0.017
H 1.714 -1.894 -2.086
C -6.472 -0.612 0.614
H 3.563 0.444 1.040
C 2.582 0.853 1.289
H 1.510 2.671 -1.285
C 2.665 2.374 1.384
C 1.867 0.559 -1.161
H -3.404 0.389 1.692
H 4.103 3.141 -1.554
H 3.140 -1.900 0.619
H 3.412 -2.255 -1.782
C 2.304 1.965 -1.542
H -2.309 -2.011 -0.928
F -4.324 -2.593 -1.520
O 2.924 -0.316 -1.553
H 4.301 1.530 -0.919
C 3.635 2.393 -0.915
C -6.077 -1.521 -0.363
H 3.008 2.652 2.382

Structure: O=C(Nc1ccccc1F)N[C@H]1CCO[C@@H]2CCNCC[C@@H]21

26
C10H7F3N4O2
C -0.268 1.333 3.901
N 0.218 0.226 0.518
F -2.038 -0.128 -3.343
H 0.194 0.641 4.581
H 0.398 -0.891 -3.852
H -0.305 1.039 0.225
F -2.376 1.751 -2.353
H 1.792 -1.977 0.772
H -1.853 3.808 2.829
F -2.388 -0.087 -1.229
C 0.704 -1.155 -2.851
O 0.947 -0.790 2.457
C -1.287 2.904 2.967
C 0.669 -0.650 -0.474
H 2.530 -3.399 -1.102
N -0.232 1.158 2.560
C 1.897 -2.547 -1.301
N -0.894 2.174 1.946
N -0.927 2.429 4.196
O -0.488 0.771 -2.012
C 1.515 -2.256 -2.604
H 1.848 -2.874 -3.424
C 1.488 -1.754 -0.236
C 0.380 0.085 1.851
C -1.808 0.568 -2.233
C 0.282 -0.379 -1.789

Structure: O=C(Nc1ccccc1OC(F)(F)F)n1cncn1

40
C15H16N4O3S2
H 0.688 -3.344 0.813
H -0.242 -2.527 3.096
O -0.390 2.288 -1.701
N 0.835 -0.761 2.638
H 4.226 2.734 -2.578
C -1.815 0.477 -1.051
H -2.594 1.198 -1.299
N 0.880 -2.462 1.253
C 4.132 -0.238 -0.963
H -3.853 -2.612 -1.553
H 0.291 -0.759 -1.359
H -2.012 2.340 0.930
H 1.780 2.363 -2.609
C -1.475 1.474 1.319
H 4.757 -0.978 -0.486
C 2.766 -0.422 -0.982
N 0.533 0.199 -1.559
C -2.021 1.036 2.683
H -1.004 -0.520 0.668
C -0.496 1.096 -1.503
S -3.435 -1.954 0.682
C 2.440 1.642 -2.157
C 0.406 -1.974 2.440
H 5.732 1.071 -1.531
C 1.901 0.495 -1.581
C -3.062 -0.228 1.059
C 3.817 1.840 -2.130
C 1.622 -1.442 0.755
H -2.589 1.826 3.173
H -0.414 1.714 1.363
H -4.416 -0.963 -1.270
C -3.599 -1.662 -1.090
C 4.664 0.909 -1.544
O 2.226 -1.594 -0.435
H -3.898 0.380 0.682
N 1.624 -0.410 1.542
C -1.752 0.245 0.455
S -2.118 -1.082 -1.950
O -2.908 -0.083 2.442
H -1.228 0.687 3.338

Structure: O=C(Nc1ccccc1Oc1nnc[nH]1)[C@H]1SCS[C@H]2OCC[C@@H]21